# Conformers, computed (gas phase, atoms numbered as in the SMILES, hydrogens last, from a machine-learned potential, ±0.1 kcal/mol)

## OCC[C@H]1CC[C@H](/C=N/O)CN1

conformer: shape, ΔE (kcal/mol)
1: H13-O1-C2-C3 -177°; O1-C2-C3-C4 -56°; C2-C3-C4-C5 -179°; C6-C7-C8-N9 -123°; C8-N9-O10-H25 180°; C3 on C4 equatorial; C8 on C7 equatorial, 0.00
2: H13-O1-C2-C3 -64°; O1-C2-C3-C4 65°; C2-C3-C4-C5 64°; C6-C7-C8-N9 -122°; C8-N9-O10-H25 179°; C3 on C4 equatorial; C8 on C7 equatorial, 0.82
3: H13-O1-C2-C3 -61°; O1-C2-C3-C4 -173°; C2-C3-C4-C5 174°; C6-C7-C8-N9 118°; C8-N9-O10-H25 180°; C3 on C4 equatorial; C8 on C7 equatorial, 0.82
4: H13-O1-C2-C3 62°; O1-C2-C3-C4 170°; C2-C3-C4-C5 64°; C6-C7-C8-N9 -2°; C8-N9-O10-H25 -180°; C3 on C4 equatorial; C8 on C7 equatorial, 1.10
5: H13-O1-C2-C3 -66°; O1-C2-C3-C4 -75°; C2-C3-C4-C5 63°; C6-C7-C8-N9 122°; C8-N9-O10-H25 -180°; C3 on C4 equatorial; C8 on C7 equatorial, 1.90

## OCC[C@H]1CC[C@H](/C=N\O)CN1

1: H13-O1-C2-C3 -46°; O1-C2-C3-C4 67°; C2-C3-C4-C5 172°; C6-C7-C8-N9 -64°; C8-N9-O10-H25 -180°; C3 on C4 equatorial; C8 on C7 equatorial; hydrogen bond O1-H···N12 1.99 Å, 0.00
2: H13-O1-C2-C3 63°; O1-C2-C3-C4 180°; C2-C3-C4-C5 174°; C6-C7-C8-N9 106°; C8-N9-O10-H25 179°; C3 on C4 equatorial; C8 on C7 equatorial, 2.32
3: H13-O1-C2-C3 176°; O1-C2-C3-C4 173°; C2-C3-C4-C5 59°; C6-C7-C8-N9 156°; C8-N9-O10-H25 -178°; C3 on C4 equatorial; C8 on C7 equatorial, 2.71
4: H13-O1-C2-C3 176°; O1-C2-C3-C4 177°; C2-C3-C4-C5 -66°; C6-C7-C8-N9 156°; C8-N9-O10-H25 -178°; C3 on C4 equatorial; C8 on C7 equatorial, 3.56
5: H13-O1-C2-C3 -57°; O1-C2-C3-C4 178°; C2-C3-C4-C5 65°; C6-C7-C8-N9 -63°; C8-N9-O10-H25 -180°; C3 on C4 equatorial; C8 on C7 equatorial, 4.56